Computed geometry (isolated molecules, Å, at the energy minimum):

19
C5H10FNO2
H 1.92 -2.05 -1.58
H 1.54 -1.59 0.09
H -0.40 -2.42 -2.13
C 1.63 -1.22 -0.93
H -1.56 -1.11 -1.95
N 0.41 -0.63 -1.45
C -0.28 0.57 0.65
H -0.79 1.06 -1.34
F 0.33 2.11 3.11
H 0.89 1.32 -0.93
H -1.42 2.88 2.57
C 0.06 0.62 -0.83
C -0.69 -1.58 -1.50
H -0.97 -1.97 -0.52
H 2.43 -0.48 -0.97
O -0.30 -0.39 1.36
C -0.85 1.97 2.44
H -1.35 1.08 2.83
O -0.59 1.84 1.08
SMILES: CN(C)CC(=O)OCF